## Conformers, calculated (gas phase, atoms numbered as in the SMILES, hydrogens last, ±0.004 eV)

### CCO[C@H]1C[C@@](Cl)(CCO)N[C@](F)(Cl)[C@H]1F

conformer: shape | energy above the lowest (eV)
1: C1-C2-O3-C4 179°; C2-O3-C4-C5 84°; C5-C6-C8-C9 -175°; C6-C8-C9-O10 -62°; C8-C9-O10-H29 -70°; O3 on C4 equatorial; Cl7 on C6 axial; C8 on C6 equatorial; F13 on C12 equatorial; Cl14 on C12 axial; F16 on C15 axial; hydrogen bond N11-H···O10 2.05 Å | 0.000
2: C1-C2-O3-C4 70°; C2-O3-C4-C5 133°; C5-C6-C8-C9 -175°; C6-C8-C9-O10 -62°; C8-C9-O10-H29 -72°; O3 on C4 equatorial; Cl7 on C6 axial; C8 on C6 equatorial; F13 on C12 equatorial; Cl14 on C12 axial; F16 on C15 axial; hydrogen bond N11-H···O10 2.06 Å | 0.032
3: C1-C2-O3-C4 167°; C2-O3-C4-C5 -65°; C5-C6-C8-C9 -175°; C6-C8-C9-O10 -63°; C8-C9-O10-H29 -71°; O3 on C4 equatorial; Cl7 on C6 axial; C8 on C6 equatorial; F13 on C12 equatorial; Cl14 on C12 axial; F16 on C15 axial; hydrogen bond N11-H···O10 2.06 Å | 0.088
4: C1-C2-O3-C4 70°; C2-O3-C4-C5 132°; C5-C6-C8-C9 -64°; C6-C8-C9-O10 -90°; C8-C9-O10-H29 63°; O3 on C4 equatorial; Cl7 on C6 axial; C8 on C6 equatorial; F13 on C12 equatorial; Cl14 on C12 axial; F16 on C15 axial | 0.130
5: C1-C2-O3-C4 178°; C2-O3-C4-C5 82°; C5-C6-C8-C9 -56°; C6-C8-C9-O10 178°; C8-C9-O10-H29 73°; O3 on C4 equatorial; Cl7 on C6 axial; C8 on C6 equatorial; F13 on C12 equatorial; Cl14 on C12 axial; F16 on C15 axial | 0.137

### CCO[C@H]1C[C@H](Cl)[C@@](O)(SC)C[C@H]1B(O)O

1: C1-C2-O3-C4 80°; C2-O3-C4-C5 75°; C6-C8-O9-H26 62°; C6-C8-S10-C11 174°; C12-C13-B14-O15 -88°; O3 on C4 axial; Cl7 on C6 equatorial; O9 on C8 axial; S10 on C8 equatorial; B14 on C13 equatorial; hydrogen bond O16-H···O3 1.90 Å | 0.000
2: C1-C2-O3-C4 86°; C2-O3-C4-C5 85°; C6-C8-O9-H26 59°; C6-C8-S10-C11 176°; C12-C13-B14-O15 -2°; O3 on C4 axial; Cl7 on C6 equatorial; O9 on C8 axial; S10 on C8 equatorial; B14 on C13 equatorial | 0.083
3: C1-C2-O3-C4 170°; C2-O3-C4-C5 68°; C6-C8-O9-H26 60°; C6-C8-S10-C11 43°; C12-C13-B14-O15 92°; O3 on C4 axial; Cl7 on C6 equatorial; O9 on C8 axial; S10 on C8 equatorial; B14 on C13 equatorial; hydrogen bond O15-H···O3 1.91 Å | 0.102
4: C1-C2-O3-C4 176°; C2-O3-C4-C5 77°; C6-C8-O9-H26 48°; C6-C8-S10-C11 -93°; C12-C13-B14-O15 1°; O3 on C4 axial; Cl7 on C6 equatorial; O9 on C8 axial; S10 on C8 equatorial; B14 on C13 equatorial | 0.247
5: C1-C2-O3-C4 -71°; C2-O3-C4-C5 105°; C6-C8-O9-H26 -180°; C6-C8-S10-C11 -78°; C12-C13-B14-O15 -17°; O3 on C4 axial; Cl7 on C6 equatorial; O9 on C8 axial; S10 on C8 equatorial; B14 on C13 equatorial | 0.352

### CCO[C@H]1C[C@H](Cl)[C@@](O)(SC)C[C@@H]1B(O)O

1: C1-C2-O3-C4 -175°; C2-O3-C4-C5 163°; C6-C8-O9-H26 43°; C6-C8-S10-C11 -91°; C12-C13-B14-O15 160°; O3 on C4 axial; Cl7 on C6 equatorial; O9 on C8 axial; S10 on C8 equatorial; B14 on C13 axial; hydrogen bond O16-H···O9 1.80 Å | 0.000
2: C1-C2-O3-C4 165°; C2-O3-C4-C5 68°; C6-C8-O9-H26 180°; C6-C8-S10-C11 -63°; C12-C13-B14-O15 -159°; O3 on C4 equatorial; Cl7 on C6 axial; O9 on C8 equatorial; S10 on C8 axial; B14 on C13 equatorial; hydrogen bond O15-H···O3 1.87 Å | 0.009
3: C1-C2-O3-C4 172°; C2-O3-C4-C5 75°; C6-C8-O9-H26 173°; C6-C8-S10-C11 -61°; C12-C13-B14-O15 15°; O3 on C4 equatorial; Cl7 on C6 axial; O9 on C8 equatorial; S10 on C8 axial; B14 on C13 equatorial; hydrogen bond O16-H···O3 1.88 Å | 0.157
4: C1-C2-O3-C4 -84°; C2-O3-C4-C5 154°; C6-C8-O9-H26 -172°; C6-C8-S10-C11 -79°; C12-C13-B14-O15 -144°; O3 on C4 axial; Cl7 on C6 equatorial; O9 on C8 axial; S10 on C8 equatorial; B14 on C13 axial | 0.282
5: C1-C2-O3-C4 -69°; C2-O3-C4-C5 107°; C6-C8-O9-H26 -53°; C6-C8-S10-C11 -173°; C12-C13-B14-O15 -94°; O3 on C4 equatorial; Cl7 on C6 axial; O9 on C8 equatorial; S10 on C8 axial; B14 on C13 equatorial | 0.342

### CCO[C@H]1C[C@@H](Cl)[C@](O)(SC)C[C@H]1B(O)O

1: C1-C2-O3-C4 171°; C2-O3-C4-C5 65°; C6-C8-O9-H26 47°; C6-C8-S10-C11 74°; C12-C13-B14-O15 -84°; O3 on C4 axial; Cl7 on C6 axial; O9 on C8 equatorial; S10 on C8 axial; B14 on C13 equatorial; hydrogen bond O16-H···O3 1.88 Å | 0.000
2: C1-C2-O3-C4 175°; C2-O3-C4-C5 75°; C6-C8-O9-H26 -34°; C6-C8-S10-C11 176°; C12-C13-B14-O15 -147°; hydrogen bond O16-H···O9 1.84 Å | 0.075
3: C1-C2-O3-C4 84°; C2-O3-C4-C5 77°; C6-C8-O9-H26 -54°; C6-C8-S10-C11 177°; C12-C13-B14-O15 -168° | 0.149
4: C1-C2-O3-C4 173°; C2-O3-C4-C5 67°; C6-C8-O9-H26 180°; C6-C8-S10-C11 63°; C12-C13-B14-O15 -6°; O3 on C4 axial; Cl7 on C6 axial; O9 on C8 equatorial; S10 on C8 axial; B14 on C13 equatorial | 0.164
5: C1-C2-O3-C4 -71°; C2-O3-C4-C5 100°; C6-C8-O9-H26 180°; C6-C8-S10-C11 64°; C12-C13-B14-O15 170°; O3 on C4 axial; Cl7 on C6 axial; O9 on C8 equatorial; S10 on C8 axial; B14 on C13 equatorial | 0.274

### CCO[C@H]1C[C@@H](Cl)[C@](O)(SC)C[C@@H]1B(O)O

1: C1-C2-O3-C4 169°; C2-O3-C4-C5 67°; C6-C8-O9-H26 178°; C6-C8-S10-C11 78°; C12-C13-B14-O15 23°; O3 on C4 equatorial; Cl7 on C6 equatorial; O9 on C8 axial; S10 on C8 equatorial; B14 on C13 equatorial; hydrogen bond O16-H···O3 1.87 Å | 0.000
2: C1-C2-O3-C4 174°; C2-O3-C4-C5 74°; C6-C8-O9-H26 -60°; C6-C8-S10-C11 -176°; C12-C13-B14-O15 19°; O3 on C4 equatorial; Cl7 on C6 equatorial; O9 on C8 axial; S10 on C8 equatorial; B14 on C13 equatorial; hydrogen bond O16-H···O3 1.87 Å | 0.029
3: C1-C2-O3-C4 115°; C2-O3-C4-C5 -61°; C6-C8-O9-H26 -62°; C6-C8-S10-C11 -174°; C12-C13-B14-O15 -142°; O3 on C4 equatorial; Cl7 on C6 equatorial; O9 on C8 axial; S10 on C8 equatorial; B14 on C13 equatorial; hydrogen bond O15-H···O3 1.87 Å | 0.149
4: C1-C2-O3-C4 179°; C2-O3-C4-C5 82°; C6-C8-O9-H26 -59°; C6-C8-S10-C11 -176°; C12-C13-B14-O15 102°; O3 on C4 equatorial; Cl7 on C6 equatorial; O9 on C8 axial; S10 on C8 equatorial; B14 on C13 equatorial | 0.160
5: C1-C2-O3-C4 -173°; C2-O3-C4-C5 -60°; C6-C8-O9-H26 -59°; C6-C8-S10-C11 -175°; C12-C13-B14-O15 -48°; O3 on C4 equatorial; Cl7 on C6 equatorial; O9 on C8 axial; S10 on C8 equatorial; B14 on C13 equatorial | 0.216

### CCO[C@H]1C[C@H](Cl)O[C@]2(F)CCN[C@H]3CCC[C@@]3(C(=O)OC)[C@H]12

1: C1-C2-O3-C4 178°; C2-O3-C4-C5 81°; C17-C18-C19-O20 -133°; C18-C19-O21-C22 175°; O3 on C4 axial; Cl7 on C6 equatorial; F10 on C9 axial; C11 on C9 equatorial; C18 on C23 axial | 0.000
2: C1-C2-O3-C4 -179°; C2-O3-C4-C5 162°; C17-C18-C19-O20 20°; C18-C19-O21-C22 -173°; O3 on C4 axial; Cl7 on C6 equatorial; F10 on C9 axial; C11 on C9 equatorial; C18 on C23 axial | 0.007
3: C1-C2-O3-C4 179°; C2-O3-C4-C5 98°; C17-C18-C19-O20 -100°; C18-C19-O21-C22 179°; O3 on C4 equatorial; Cl7 on C6 axial; F10 on C9 equatorial; C11 on C9 axial; C18 on C23 equatorial | 0.043
4: C1-C2-O3-C4 176°; C2-O3-C4-C5 87°; C17-C18-C19-O20 72°; C18-C19-O21-C22 177°; O3 on C4 equatorial; Cl7 on C6 axial; F10 on C9 equatorial; C11 on C9 axial; C18 on C23 equatorial | 0.111